# Geometry (calculated, isolated molecules, Å, at the energy minimum)

23
C10H9FO3
H 0.24 -2.63 0.68
C 2.92 2.09 -1.35
C -4.11 -1.54 0.89
H -0.22 1.16 -2.25
H 3.95 1.36 0.38
H -2.64 -0.61 -0.45
C 3.04 1.32 -0.20
O -4.46 -2.05 1.90
O -0.27 -0.31 -0.20
H 2.12 -0.12 1.10
C -1.75 -1.23 1.37
H 1.65 2.61 -3.00
C -0.33 -0.84 1.09
F -4.99 -1.32 -0.10
C 1.75 2.02 -2.10
H -1.92 -1.70 2.33
C 2.00 0.50 0.22
C -2.76 -1.08 0.51
C 0.83 0.46 -0.53
C 0.70 1.21 -1.69
H 3.74 2.72 -1.67
H -0.00 -0.09 1.82
O 0.53 -1.93 1.27
SMILES: O=C(F)/C=C/[C@@H](O)Oc1ccccc1